Heats of reaction (calculated, gas phase, 298.15 K, from a machine-learned potential, ±0.02 eV):

reaction                                      ΔH (eV)
CC(=O)OCNCBr + N -> CC(=O)OCNCN + Br          0.258
CC(=O)OCNCC#N + O -> CC(=O)OCNCC(N)=O         -0.882
CC(=O)OCNCC=O + OO -> CC(=O)OCNCC(=O)O + O    -3.773
CC(=O)OCNCCl + O -> CC(=O)O + OCNCCl          0.130
CC(=O)OCNCN + C -> CC + NCNCOC=O              0.483
CC(C)(C)CNCCl + C -> CC(C)(C)C + CNCCl        0.169
CC(C)(C)CNCF + C -> CC + CC(C)CNCF            0.223
CC(C)(C)CNCN + C -> CC + CC(C)CNCN            0.239
CC(C)(C)CNCO + ClCl -> CC(C)(C)C(Cl)NCO + Cl  -1.582
CC(C)CNCBr + C -> CC(C)C + CNCBr              0.188
CC(C)CNCC(=O)O + CO -> COC(=O)CNCC(C)C + O    -0.218
CC(C)CNCC(C)C + ClCl -> CC(C)CNCC(C)CCl + Cl  -1.255